Conformers of C[Si](C)(C)[C@H]1CCC[C@@H](/N=C(\NCC#N)Oc2ncno2)C1, calculated (isolated molecules, atoms numbered as in the SMILES, hydrogens last, ±0.004 eV):

conformer,shape,ΔE (eV)
1,C1-Si2-C5-C6 -65°; C8-C9-N10-C11 -153°; N10-C11-N12-C13 155°; C11-N12-C13-C14 -69°; N10-C11-O16-C17 -3°; Si2 on C5 equatorial; N10 on C9 equatorial,0.000
2,C1-Si2-C5-C6 53°; C8-C9-N10-C11 -89°; N10-C11-N12-C13 -155°; C11-N12-C13-C14 68°; N10-C11-O16-C17 3°; Si2 on C5 equatorial; N10 on C9 equatorial,0.002
3,C1-Si2-C5-C6 175°; C8-C9-N10-C11 -75°; N10-C11-N12-C13 -28°; C11-N12-C13-C14 -58°; N10-C11-O16-C17 -10°; Si2 on C5 equatorial; N10 on C9 equatorial,0.102
4,C1-Si2-C5-C6 58°; C8-C9-N10-C11 -69°; N10-C11-N12-C13 -33°; C11-N12-C13-C14 -167°; N10-C11-O16-C17 -13°; Si2 on C5 equatorial; N10 on C9 equatorial,0.154